Isomers, calculated (isolated molecules, 298.15 K):

**C6H9ClN2O (±0.2 kcal/mol)**

| isomer | ΔH relative to the lowest isomer listed (kcal/mol) |
| --- | --- |
| C=C[C@H](N/C=C\Cl)C(N)=O | 0.0 |
| C=C[C@H](N/C=C/Cl)C(N)=O | 1.5 |

**C6H11N (±0.17 kcal/mol)**

| isomer | ΔH relative to the lowest isomer listed (kcal/mol) |
| --- | --- |
| CC(C)/C=C/C=N | 0.0 |
| CC(C)/C=C\C=N | 2.0 |

**C7H9F3O2 (±0.5 kcal/mol)**

| isomer | ΔH relative to the lowest isomer listed (kcal/mol) |
| --- | --- |
| CC(=O)[C@H]1CO[C@H](C(F)(F)F)C1 | 0.0 |
| CO[C@H]1CC[C@@H](C(F)(F)F)C1=O | 6.5 |

**C7H17NOSi (±0.2 kcal/mol)**

| isomer | ΔH relative to the lowest isomer listed (kcal/mol) |
| --- | --- |
| COCC/N=C/[Si](C)(C)C | 0.0 |
| COCC/N=C\[Si](C)(C)C | 2.9 |

**C14H19NO3S2 (±0.3 kcal/mol)**

| isomer | ΔH relative to the lowest isomer listed (kcal/mol) |
| --- | --- |
| O=S(=O)(Nc1ccccc1)[C@H]1OCC[C@H]2CCSC[C@@H]21 | 0.0 |
| O=S(=O)(Nc1ccccc1)[C@H]1OCC[C@@H]2CCSC[C@@H]21 | 1.5 |
| O=S(=O)(Nc1ccccc1)[C@H]1OCC[C@H]2CCSC[C@H]21 | 2.1 |
| O=S(=O)(Nc1ccccc1)[C@H]1OCC[C@@H]2CCSC[C@H]21 | 4.6 |

**C5H5F2NO4 (±0.2 kcal/mol)**

| isomer | ΔH relative to the lowest isomer listed (kcal/mol) |
| --- | --- |
| O=C(/C=C/[C@H](O)C(F)F)[N+](=O)[O-] | 0.0 |
| O=C(/C=C\[C@H](O)C(F)F)[N+](=O)[O-] | 2.1 |

**C4H8O3S (±0.18 kcal/mol)**

| isomer | ΔH relative to the lowest isomer listed (kcal/mol) |
| --- | --- |
| C/C(O)=C/S(C)(=O)=O | 0.0 |
| C/C(O)=C\S(C)(=O)=O | 7.5 |

**C13H24N5O2P (±0.3 kcal/mol)**

| isomer | ΔH relative to the lowest isomer listed (kcal/mol) |
| --- | --- |
| COC(=O)c1[nH]cnc1[C@H](CN)[C@]1(P(C)C)NCC[C@H]1N | 0.0 |
| COC(=O)c1[nH]cnc1[C@H](CN)[C@@]1(P(C)C)NCC[C@@H]1N | 1.0 |
| COC(=O)c1[nH]cnc1[C@H](CN)[C@]1(P(C)C)NCC[C@@H]1N | 2.4 |
| COC(=O)c1[nH]cnc1[C@H](CN)[C@@]1(P(C)C)NCC[C@H]1N | 4.6 |